**Proton affinities of CC(=O)c1nccnn1 (computed, isolated molecules, 298.15 K, ±0.02 eV)**

ion formed	atom	proton affinity (eV)
CC(=O)c1nccn[nH+]1	N	9.205
CC(=O)c1nncc[nH+]1	N	8.874
CC(=O)c1ncc[nH+]n1	N	8.787
CC(=[OH+])c1nccnn1	O	8.675